Conformers (calculated, gas phase, atoms numbered as in the SMILES, hydrogens last, machine-learned potential, ±0.4 kJ/mol):

NCCC(=O)NO

conformer: shape | ΔE (kJ/mol)
1: H8-N1-C2-C3 -177°; N1-C2-C3-C4 63°; C2-C3-C4-O5 166°; C3-C4-N6-O7 -172°; C4-N6-O7-H15 -4°; hydrogen bond N6-H···N1 2.06 Å; hydrogen bond O7-H···O5 1.95 Å | 0.0
2: H8-N1-C2-C3 172°; N1-C2-C3-C4 -69°; C2-C3-C4-O5 -125°; C3-C4-N6-O7 -171°; C4-N6-O7-H15 -6°; hydrogen bond N6-H···N1 2.07 Å; hydrogen bond O7-H···O5 1.96 Å | 0.9
3: H8-N1-C2-C3 -86°; N1-C2-C3-C4 59°; C2-C3-C4-O5 80°; C3-C4-N6-O7 167°; C4-N6-O7-H15 7°; hydrogen bond O7-H···O5 1.95 Å | 7.1
4: H8-N1-C2-C3 -78°; N1-C2-C3-C4 59°; C2-C3-C4-O5 46°; C3-C4-N6-O7 172°; C4-N6-O7-H15 4°; hydrogen bond O7-H···O5 1.94 Å | 7.4
5: H8-N1-C2-C3 -159°; N1-C2-C3-C4 79°; C2-C3-C4-O5 105°; C3-C4-N6-O7 -23°; C4-N6-O7-H15 76°; hydrogen bond O7-H···N1 1.85 Å | 7.9

O=C(CB(O)O)NO

1: O1-C2-C3-B4 -17°; C2-C3-B4-O5 -169°; C3-B4-O5-H11 -179°; C3-B4-O6-H12 -2°; O1-C2-N7-O8 -157°; hydrogen bond O6-H···O1 1.86 Å | 0.0
2: O1-C2-C3-B4 96°; C2-C3-B4-O5 -135°; C3-B4-O5-H11 3°; C3-B4-O6-H12 -180°; O1-C2-N7-O8 -168°; hydrogen bond O8-H···O6 1.95 Å | 12.3
3: O1-C2-C3-B4 -61°; C2-C3-B4-O5 -47°; C3-B4-O5-H11 178°; C3-B4-O6-H12 179°; O1-C2-N7-O8 -11°; hydrogen bond O8-H···O1 1.93 Å | 23.4

O=C(CC(F)F)NO

1: O1-C2-C3-C4 62°; C2-C3-C4-F5 67°; O1-C2-N7-O8 -10°; C2-N7-O8-H13 3°; hydrogen bond O8-H···O1 1.97 Å | 0.0
2: O1-C2-C3-C4 96°; C2-C3-C4-F5 68°; O1-C2-N7-O8 161°; C2-N7-O8-H13 102° | 8.9
3: O1-C2-C3-C4 17°; C2-C3-C4-F5 -169°; O1-C2-N7-O8 156°; C2-N7-O8-H13 122° | 10.0
4: O1-C2-C3-C4 78°; C2-C3-C4-F5 -68°; O1-C2-N7-O8 10°; C2-N7-O8-H13 -4°; hydrogen bond O8-H···O1 1.95 Å | 11.7

O=C(CC1CC1)NO

1: O1-C2-C3-C4 -61°; C2-C3-C4-C5 -155°; O1-C2-N7-O8 11°; C2-N7-O8-H17 -5°; hydrogen bond O8-H···O1 1.94 Å | 0.0
2: O1-C2-C3-C4 59°; C2-C3-C4-C5 153°; O1-C2-N7-O8 11°; C2-N7-O8-H17 -5°; hydrogen bond O8-H···O1 1.94 Å | 0.1
3: O1-C2-C3-C4 72°; C2-C3-C4-C5 29°; O1-C2-N7-O8 -12°; C2-N7-O8-H17 6°; hydrogen bond O8-H···O1 1.94 Å | 2.1
4: O1-C2-C3-C4 14°; C2-C3-C4-C5 159°; O1-C2-N7-O8 156°; C2-N7-O8-H17 121° | 10.7

O=C(CCc1ccccc1)NO

1: O1-C2-C3-C4 71°; C2-C3-C4-C5 61°; C3-C4-C5-C6 -95°; O1-C2-N11-O12 -11°; C2-N11-O12-H23 4°; hydrogen bond O12-H···O1 1.94 Å | 0.0
2: O1-C2-C3-C4 69°; C2-C3-C4-C5 63°; C3-C4-C5-C6 86°; O1-C2-N11-O12 -11°; C2-N11-O12-H23 4°; hydrogen bond O12-H···O1 1.94 Å | 0.0
3: O1-C2-C3-C4 52°; C2-C3-C4-C5 -176°; C3-C4-C5-C6 84°; O1-C2-N11-O12 12°; C2-N11-O12-H23 -5°; hydrogen bond O12-H···O1 1.94 Å | 6.5
4: O1-C2-C3-C4 -1°; C2-C3-C4-C5 -180°; C3-C4-C5-C6 88°; O1-C2-N11-O12 -12°; C2-N11-O12-H23 6°; hydrogen bond O12-H···O1 1.94 Å | 10.0

O=C(C[N+](=O)[O-])NO

1: O1-C2-C3-N4 164°; C2-C3-N4-O5 58°; O1-C2-N7-O8 8°; C2-N7-O8-H12 -3°; hydrogen bond N7-H···O5 2.11 Å; hydrogen bond O8-H···O1 1.99 Å | 0.0
2: O1-C2-C3-N4 105°; C2-C3-N4-O5 -121°; O1-C2-N7-O8 165°; C2-N7-O8-H12 85°; hydrogen bond O8-H···O6 2.04 Å | 7.0